Calculated reaction thermochemistry (gas phase, 298.15 K, machine-learned potential, ±4 kJ/mol)

| reaction | type | reaction enthalpy (kJ/mol) | ΔG (kJ/mol) |
| --- | --- | --- | --- |
| FC(F)(F)c1ccc(C2CCNN2)cc1 -> FC(F)(F)c1ccc(C2=NNCC2)cc1 + hydrogen ([H][H]) | reverse of the hydrogenation of the C=N bond | 32.8 | -3.7 |
| FC(F)(F)c1ccc(C2=NNC(Cl)C2)cc1 + hydrogen chloride (Cl) -> FC(F)(F)c1ccc(C2=NNCC2)cc1 + chlorine (ClCl) | reverse of the chlorination of a saturated carbon | 141.1 | 137.4 |
| O=[N+]([O-])c1cc(C(F)(F)F)ccc1C1=NNCC1 + water (O) -> FC(F)(F)c1ccc(C2=NNCC2)cc1 + nitric acid (O[N+](=O)[O-]) | reverse of the nitration of the aromatic ring with nitric acid | 99.7 | 92.2 |
| FC(F)(F)c1ccc(C2=NNCC2)cc1Cl + hydrogen chloride (Cl) -> FC(F)(F)c1ccc(C2=NNCC2)cc1 + chlorine (ClCl) | reverse of the chlorination of the aromatic ring | 109.6 | 106.2 |